**Reaction enthalpies from bond strengths, computed (isolated molecules, 298.15 K, bond dissociation enthalpies in kcal/mol, machine-learned potential, ±0.5 kcal/mol)**

Cc1cocc1CN + chloromethane (CCl) → ethylamine (CCN) + Cc1cocc1Cl: ΔH 2.1 kcal/mol
  broken: C-C in Cc1cocc1CN 102.5, C-Cl in chloromethane (CCl) 83.6
  formed: C-C in ethylamine (CCN) 82.5, C-Cl in Cc1cocc1Cl 101.5

NCSCc1ccccc1 + hydrogen fluoride (F) → fluoromethylbenzene (FCc1ccccc1) + NCS: ΔH 12.9 kcal/mol
  broken: C-S in NCSCc1ccccc1 62.7, F-H in hydrogen fluoride (F) 136.3
  formed: C-F in fluoromethylbenzene (FCc1ccccc1) 98.9, S-H in NCS 87.2